Geometry (computed, isolated molecules, Å, at the energy minimum):

26
C11H11N3O
N -2.6347 1.1113 0.7142
C 2.1870 -1.5635 -2.2894
H -2.7611 0.1213 0.8840
O -1.1077 -0.7876 2.3266
C -2.2087 1.7511 1.9612
C 0.9657 -1.1975 -2.8557
H -3.5301 1.4769 0.4224
H -0.9477 -0.2753 -2.5287
N 0.5139 -1.6880 -5.3612
H -2.4261 2.8160 1.8934
H -2.7301 1.3605 2.8384
C -0.0091 -0.5654 -2.0802
C -0.7126 1.5781 2.1499
H 2.9388 -2.0456 -2.8964
C -0.3159 0.1207 2.2005
H -0.3739 2.0436 3.0777
C 0.7138 -1.4673 -4.2421
C 2.4187 -1.2969 -0.9495
H 2.8435 -0.6235 1.4892
C 0.2264 -0.3119 -0.7385
H 3.3662 -1.5725 -0.5060
N 1.0612 -0.0929 2.2310
C 1.4438 -0.6826 -0.1583
H -0.5507 0.1850 -0.1761
H -0.1644 2.0573 1.3359
C 1.7937 -0.4515 1.2576

Structure: N#Cc1ccc(/C=N\C(=O)CCN)cc1